## Electron affinities of radicals (calculated, isolated molecules, 298.15 K, ±0.5 kcal/mol)

radical	anion	electron affinity (kcal/mol)
[CH2]S(=O)(=O)C=C=CCOC(F)(F)F	[CH2-]S(=O)(=O)C=C=CCOC(F)(F)F	62.6
Fc1cscc1[S]	Fc1cscc1[S-]	56.8
Cc1cccc(S(=O)(=O)[N]CO)c1	Cc1cccc(S(=O)(=O)[N-]CO)c1	80.0
[CH2]S(=O)(=O)c1nc2ccc(Cl)cc2[nH]1	[CH2-]S(=O)(=O)c1nc2ccc(Cl)cc2[nH]1	67.7
CS(=O)(=O)C1=Nc2ccc(Cl)cc2[N]1	CS(=O)(=O)c1nc2ccc(Cl)cc2[n-]1	92.9
C=CCC=COCC(=C)[O]	C=CCC=COCC(=C)[O-]	48.6
[O]C(=O)COC(=O)CC(F)(F)F	O=C([O-])COC(=O)CC(F)(F)F	95.5
O=C(O)[CH]OC(=O)CC(F)(F)F	O=C(O)[CH-]OC(=O)CC(F)(F)F	51.3
O=C(O)COC(=O)[CH]C(F)(F)F	O=C(O)COC(=O)[CH-]C(F)(F)F	80.7
[O]P(=O)(O)CCC=O	O=CCCP(=O)([O-])O	101.0
[S]c1ccc(Br)cn1	[S-]c1ccc(Br)cn1	65.7